## Bonds broken and formed, calculated (isolated molecules, 298.15 K, bond dissociation enthalpies in kJ/mol, ±2 kJ/mol)

NCOc1cccc(Cl)c1 + C (methane) → CCN (ethylamine) + Oc1cccc(Cl)c1; broken C-O in NCOc1cccc(Cl)c1 277.0, C-H in C (methane) 438.0; formed C-C in CCN (ethylamine) 345.1, O-H in Oc1cccc(Cl)c1 370.3; ΔH 715.0 - 715.4 = -0.4 kJ/mol